Conformers of C(=N/[C@H]1C[C@H]2CNCC[C@H]21)/NNc1nnns1, computed (isolated molecules, atoms numbered as in the SMILES, hydrogens last, ±0.4 kJ/mol)

conformer: shape | energy above the lowest (kJ/mol)
1: C1-N2-C3-C4 74°; N2-C1-N11-N12 163°; C1-N11-N12-C13 92°; N11-N12-C13-N14 -165° | 0.0
2: C1-N2-C3-C4 164°; N2-C1-N11-N12 171°; C1-N11-N12-C13 -92°; N11-N12-C13-N14 10° | 2.2
3: C1-N2-C3-C4 -171°; N2-C1-N11-N12 -165°; C1-N11-N12-C13 -129°; N11-N12-C13-N14 -164° | 4.5
4: C1-N2-C3-C4 -178°; N2-C1-N11-N12 167°; C1-N11-N12-C13 -96°; N11-N12-C13-N14 10° | 6.6